Vibrations of O=[N+]([O-])c1ccc([C@H]2C=CCC[C@H]2[N+](=O)[O-])cc1, C12H12N2O4 (calculated, gas phase, harmonic)

Vibrational wavenumbers, cm⁻¹: 36, 45, 53, 70, 82, 126, 150, 186, 216, 227, 297, 303, 347, 362, 410, 422, 469, 505, 516, 535, 569, 633, 643, 668, 708, 734, 746, 770, 799, 810, 857, 867, 875, 891, 904, 945, 989, 993, 1002, 1004, 1020, 1036, 1060, 1077, 1124, 1133, 1135, 1165, 1202, 1216, 1244, 1258, 1287, 1318, 1331, 1334, 1344, 1365, 1378, 1387, 1401, 1408, 1424, 1451, 1486, 1506, 1533, 1586, 1607, 1649, 1655, 1702, 3026, 3060, 3071, 3081, 3092, 3126, 3161, 3182, 3192, 3198, 3234, 3236
Zero-point energy: 612 kJ/mol
Entropy at 298.15 K (vibrations below 60 cm^-1 counted as 60): 517.8 J/(mol K)
Rotational constants (GHz): 0.791, 0.260, 0.226